Isomers (computed, gas phase, 298.15 K):

C10H12O (±0.2 kcal/mol)

| isomer | enthalpy above the lowest of these (kcal/mol) |
| --- | --- |
| C#CCC(=C)CO/C=C/C=C | 0.0 |
| C#CCC(=C)CO/C=C\C=C | 0.5 |

C9H19N3O2S (±0.2 kcal/mol)

| isomer | enthalpy above the lowest of these (kcal/mol) |
| --- | --- |
| CO[C@@H]1[C@H](NO)C[C@@H]2CCSC[C@]21NN | 2.3 |
| CO[C@@H]1[C@H](NO)C[C@@H]2CCSC[C@@]21NN | 1.6 |
| CO[C@@H]1[C@@H](NO)C[C@@H]2CCSC[C@@]21NN | 0.9 |
| CO[C@@H]1[C@@H](NO)C[C@H]2CCSC[C@]21NN | 0.0 |

C16H17Br (±0.7 kcal/mol)

| isomer | enthalpy above the lowest of these (kcal/mol) |
| --- | --- |
| Br[C@@H](CCCc1ccccc1)c1ccccc1 | 2.2 |
| Br[C@@H](CCc1ccccc1)Cc1ccccc1 | 0.0 |

C8H11NO (±0.2 kcal/mol)

| isomer | enthalpy above the lowest of these (kcal/mol) |
| --- | --- |
| C=CCC/C(C#CC)=N\O | 1.0 |
| C=CCC/C(C#CC)=N/O | 0.0 |

C11H22NOP (±0.6 kcal/mol)

| isomer | enthalpy above the lowest of these (kcal/mol) |
| --- | --- |
| C[C@@H](CP(C)C)[C@]12CCN[C@H]1OCC2 | 23.7 |
| CO[C@@]12CCNC[C@@H]1CC[C@@H]2P(C)C | 30.4 |
| CC[P@@](C)[C@H]1CCC[C@@H](NC(C)=O)C1 | 0.0 |
| CN([C@H]1C[C@@H](P(C)C)C1)[C@@H]1CCCO1 | 50.3 |

C12H11BN2O5 (±0.3 kcal/mol)

| isomer | enthalpy above the lowest of these (kcal/mol) |
| --- | --- |
| O=C(Nc1ccccc1)c1oc(B(O)O)cc1/C=N/O | 0.0 |
| O=C(Nc1ccccc1)c1oc(B(O)O)cc1/C=N\O | 1.2 |